# Isomers, calculated (isolated molecules, 298.15 K, machine-learned potential, ±1 kJ/mol)

## C7H9NO

| isomer | enthalpy above the lowest of these (kJ/mol) |
| --- | --- |
| N#CC[C@H]1C[C@@H]1[C@H]1CO1 | 0 |
| N#CC[C@H]1C[C@@H]1[C@@H]1CO1 | 0 |
| N#CC[C@H]1C[C@H]1[C@H]1CO1 | 1 |
| N#CC[C@H]1C[C@H]1[C@@H]1CO1 | 8 |

## C12H20ClNO

| isomer | enthalpy above the lowest of these (kJ/mol) |
| --- | --- |
| CC(C)(C)[C@]1(Cl)[C@@H](C(N)=O)C[C@H]2CC[C@H]21 | 0 |
| CC(C)(C)[C@]1(Cl)[C@H](C(N)=O)C[C@H]2CC[C@H]21 | 1 |
| CC(C)(C)[C@]1(Cl)[C@H](C(N)=O)C[C@@H]2CC[C@@H]21 | 16 |
| CC(C)(C)[C@]1(Cl)[C@H](C(N)=O)C[C@@H]2CC[C@H]21 | 90 |

## C10H11ClN6O3

| isomer | enthalpy above the lowest of these (kJ/mol) |
| --- | --- |
| COc1cc([C@H](Cl)C[C@@H](O)c2nn[nH]c2C=O)nnn1 | 0 |
| COc1cc([C@H](Cl)C[C@H](O)c2nn[nH]c2C=O)nnn1 | 5 |

## C10H11Cl2N4O5PS

| isomer | enthalpy above the lowest of these (kJ/mol) |
| --- | --- |
| CSC[P@](C)[C@@H](OC(=O)OC(=O)c1nnc(Cl)c(Cl)n1)C(N)=O | 0 |
| CSC[P@](C)[C@H](OC(=O)OC(=O)c1nnc(Cl)c(Cl)n1)C(N)=O | 4 |

## C8H15NO2

| isomer | enthalpy above the lowest of these (kJ/mol) |
| --- | --- |
| CC(=O)O[C@H]1CCCC[C@@H]1N | 0 |
| CC(=O)O[C@H]1CCCC[C@H]1N | 3 |

## C16H23BrN4O

| isomer | enthalpy above the lowest of these (kJ/mol) |
| --- | --- |
| CC(=O)Nc1c(Br)ncnc1CN[C@H]1CC[C@H]2CCCC[C@@H]21 | 0 |
| CC(=O)Nc1c(Br)ncnc1CN[C@H]1CC[C@@H]2CCCC[C@H]21 | 5 |
| CC(=O)Nc1c(Br)ncnc1CN[C@H]1CC[C@@H]2CCCC[C@@H]21 | 5 |
| CC(=O)Nc1c(Br)ncnc1CN[C@H]1CC[C@H]2CCCC[C@H]21 | 9 |

## C10H12O3S

| isomer | enthalpy above the lowest of these (kJ/mol) |
| --- | --- |
| COC[C@H]1C(=O)OC[C@@H]1c1cccs1 | 0 |
| COC[C@H]1C(=O)OC[C@H]1c1cccs1 | 2 |

## C7H5F3O3

| isomer | enthalpy above the lowest of these (kJ/mol) |
| --- | --- |
| C#C/C=C/C(=O)OCOC(F)(F)F | 0 |
| C#C/C=C\C(=O)OCOC(F)(F)F | 8 |